# Vibrations (calculated, gas phase, harmonic)

## CN(C)[C@@H](OC(F)(F)F)C(C)(C)CC(=O)c1ncn[nH]1, C11H17F3N4O2

Frequencies (harmonic, cm-1): 31, 32, 49, 63, 76, 91, 110, 118, 151, 172, 191, 208, 214, 219, 252, 263, 270, 278, 289, 318, 342, 352, 382, 410, 430, 450, 498, 518, 535, 558, 590, 634, 641, 660, 693, 710, 722, 784, 834, 859, 890, 906, 928, 943, 968, 975, 991, 1003, 1024, 1043, 1076, 1103, 1112, 1126, 1129, 1174, 1178, 1189, 1191, 1213, 1239, 1246, 1271, 1295, 1307, 1315, 1325, 1360, 1370, 1387, 1407, 1422, 1425, 1433, 1452, 1475, 1483, 1487, 1496, 1498, 1504, 1505, 1509, 1518, 1528, 1541, 1572, 1733, 3009, 3014, 3036, 3046, 3048, 3081, 3082, 3087, 3105, 3112, 3117, 3130, 3135, 3161, 3199, 3275, 3660
Zero-point energy: 185.2 kcal/mol
Entropy at 298.15 K (vibrations below 60 cm^-1 counted as 60): 604.9 J/(mol K)
Rotational constants (GHz): 0.599, 0.231, 0.205

## CN(C)[C@@H](O[C@@]1(Cl)[C@](F)(C(F)F)[C@]1(F)[C@H](O)F)[Si](C)(C)C, C11H19ClF5NO2Si

Frequencies (harmonic, cm-1): 23, 45, 56, 65, 69, 81, 95, 98, 108, 120, 129, 130, 146, 154, 156, 167, 177, 195, 207, 215, 227, 236, 242, 250, 267, 268, 286, 294, 298, 340, 355, 388, 395, 416, 435, 440, 500, 547, 572, 604, 633, 674, 688, 700, 709, 718, 739, 760, 776, 803, 824, 837, 865, 868, 871, 882, 916, 988, 1028, 1071, 1117, 1118, 1123, 1138, 1149, 1174, 1185, 1192, 1240, 1246, 1282, 1292, 1293, 1300, 1310, 1327, 1348, 1376, 1382, 1386, 1427, 1445, 1448, 1455, 1457, 1461, 1467, 1470, 1477, 1479, 1489, 1490, 1502, 1513, 1530, 3002, 3004, 3030, 3031, 3034, 3052, 3088, 3091, 3103, 3108, 3110, 3111, 3128, 3134, 3136, 3139, 3140, 3184, 3802
Zero-point energy: 189.7 kcal/mol
Entropy at 298.15 K (vibrations below 60 cm^-1 counted as 60): 716.0 J/(mol K)
Rotational constants (GHz): 0.396, 0.194, 0.177

## CN(C)[C@@H](O[C@]1(S)[C@@H](N)C[C@@]1(Cl)C(C)(C)C)[Si](C)(C)C, C14H31ClN2OSSi

Frequencies (harmonic, cm-1): 31, 48, 54, 64, 78, 100, 109, 130, 139, 147, 157, 163, 173, 178, 190, 198, 205, 210, 222, 224, 236, 240, 245, 253, 259, 268, 271, 281, 292, 322, 324, 333, 348, 366, 384, 398, 408, 425, 434, 453, 530, 544, 561, 605, 626, 650, 682, 693, 699, 707, 715, 767, 792, 802, 842, 860, 865, 866, 869, 877, 908, 928, 949, 956, 967, 977, 1010, 1040, 1042, 1057, 1073, 1075, 1093, 1107, 1124, 1127, 1155, 1190, 1198, 1220, 1243, 1250, 1264, 1267, 1285, 1286, 1293, 1298, 1308, 1316, 1329, 1388, 1396, 1401, 1403, 1430, 1441, 1455, 1458, 1462, 1466, 1467, 1471, 1477, 1478, 1487, 1489, 1491, 1499, 1505, 1509, 1510, 1512, 1528, 1531, 1615, 2588, 2961, 2978, 2984, 3023, 3026, 3030, 3031, 3033, 3039, 3059, 3070, 3072, 3079, 3099, 3101, 3102, 3104, 3105, 3108, 3110, 3113, 3115, 3121, 3126, 3133, 3141, 3146, 3166, 3498, 3595
Zero-point energy: 274.4 kcal/mol
Entropy at 298.15 K (vibrations below 60 cm^-1 counted as 60): 717.7 J/(mol K)
Rotational constants (GHz): 0.392, 0.214, 0.183